Computed vibrations of O=S(=O)(Nc1ccncn1)[C@@]12NCC[C@H]1NCS2, C9H13N5O2S2 (gas phase, harmonic)

Vibrational wavenumbers, cm⁻¹: 19, 34, 49, 125, 144, 155, 172, 196, 225, 255, 277, 285, 311, 327, 350, 381, 385, 465, 474, 487, 534, 548, 579, 607, 627, 667, 672, 684, 697, 716, 788, 824, 839, 862, 874, 914, 925, 943, 961, 984, 990, 1007, 1021, 1024, 1053, 1098, 1101, 1124, 1162, 1180, 1193, 1201, 1218, 1221, 1232, 1272, 1284, 1295, 1314, 1333, 1340, 1365, 1385, 1410, 1422, 1424, 1440, 1499, 1505, 1511, 1518, 1525, 1618, 1633, 3001, 3074, 3091, 3094, 3129, 3148, 3171, 3184, 3193, 3256, 3518, 3548, 3552
Zero-point energy: 635.4 kJ/mol
Entropy at 298.15 K (vibrations below 60 cm^-1 counted as 60): 518.2 J/(mol K)
Rotational constants (GHz): 0.717, 0.271, 0.252